## Isomers (calculated, gas phase, 298.15 K)

### C16H13N3O5 (±1 kcal/mol)

| isomer | enthalpy above the lowest of these (kcal/mol) |
| --- | --- |
| CC(=O)c1nc(C(=O)O)c(NC(=O)c2ccccc2)cc1C(N)=O | 0.0 |
| Cc1cc(OC(=O)c2n[nH]c3c(CO)cccc23)cc([N+](=O)[O-])c1 | 102.7 |

### C16H33N3 (±0.3 kcal/mol)

| isomer | enthalpy above the lowest of these (kcal/mol) |
| --- | --- |
| C[C@@H]1CCN(C[C@H](N)C[C@H]2CCC[C@@]2(C)N(C)C)C1 | 0.0 |
| C[C@@H]1CCN(C[C@@H](N)C[C@@H]2CCC[C@]2(C)N(C)C)C1 | 0.1 |
| C[C@@H]1CCN(C[C@@H](N)C[C@H]2CCC[C@@]2(C)N(C)C)C1 | 1.2 |
| C[C@@H]1CCN(C[C@@H](N)C[C@H]2CCC[C@]2(C)N(C)C)C1 | 1.6 |

### C11H21N2O3PS (±0.8 kcal/mol)

| isomer | enthalpy above the lowest of these (kcal/mol) |
| --- | --- |
| CS[C@@]1(P(C)C)CC[C@H](NC(C)=O)C[C@@H]1[N+](=O)[O-] | 0.0 |
| C[P@@](C/C=N/O)[C@@H]1C[C@@H](O)C[C@H]1O[C@@H]1CNCS1 | 6.8 |